**Conformers, calculated (gas phase, atoms numbered as in the SMILES, hydrogens last, ±0.1 kcal/mol)**

N=C(C[C@@H]1CO1)OCC=O

conformer: shape | ΔE (kcal/mol)
- 1: N1-C2-C3-C4 -24°; C2-C3-C4-C5 142°; N1-C2-O7-C8 -4°; C2-O7-C8-C9 70°; O7-C8-C9-O10 -178° | 0.00
- 2: N1-C2-C3-C4 -103°; C2-C3-C4-C5 -91°; N1-C2-O7-C8 8°; C2-O7-C8-C9 74°; O7-C8-C9-O10 5° | 0.63
- 3: N1-C2-C3-C4 13°; C2-C3-C4-C5 -89°; N1-C2-O7-C8 8°; C2-O7-C8-C9 74°; O7-C8-C9-O10 4° | 0.83
- 4: N1-C2-C3-C4 125°; C2-C3-C4-C5 -92°; N1-C2-O7-C8 6°; C2-O7-C8-C9 75°; O7-C8-C9-O10 4° | 1.24
- 5: N1-C2-C3-C4 -22°; C2-C3-C4-C5 142°; N1-C2-O7-C8 -2°; C2-O7-C8-C9 180°; O7-C8-C9-O10 0° | 1.60

CCO[C@@]1(Br)CC[C@@](OCC)(SC)C1

- 1: C1-C2-O3-C4 175°; C2-O3-C4-Br5 -70°; C7-C8-O9-C10 -179°; C8-O9-C10-C11 171°; C7-C8-S12-C13 -67° | 0.00
- 2: C1-C2-O3-C4 179°; C2-O3-C4-Br5 68°; C7-C8-O9-C10 179°; C8-O9-C10-C11 172°; C7-C8-S12-C13 -68° | 0.39
- 3: C1-C2-O3-C4 -179°; C2-O3-C4-Br5 66°; C7-C8-O9-C10 55°; C8-O9-C10-C11 166°; C7-C8-S12-C13 176° | 1.28
- 4: C1-C2-O3-C4 179°; C2-O3-C4-Br5 -70°; C7-C8-O9-C10 69°; C8-O9-C10-C11 -176°; C7-C8-S12-C13 -36° | 3.00
- 5: C1-C2-O3-C4 -178°; C2-O3-C4-Br5 69°; C7-C8-O9-C10 -51°; C8-O9-C10-C11 -163°; C7-C8-S12-C13 -68° | 3.02

CCO[C@@]1(Br)CC[C@](OCC)(SC)C1

- 1: C1-C2-O3-C4 175°; C2-O3-C4-Br5 -70°; C7-C8-O9-C10 -179°; C8-O9-C10-C11 -175°; C7-C8-S12-C13 61° | 0.00
- 2: C1-C2-O3-C4 177°; C2-O3-C4-Br5 -69°; C7-C8-O9-C10 -179°; C8-O9-C10-C11 -172°; C7-C8-S12-C13 62° | 0.04
- 3: C1-C2-O3-C4 176°; C2-O3-C4-Br5 -69°; C7-C8-O9-C10 -57°; C8-O9-C10-C11 -165°; C7-C8-S12-C13 -177° | 0.06
- 4: C1-C2-O3-C4 179°; C2-O3-C4-Br5 62°; C7-C8-O9-C10 178°; C8-O9-C10-C11 -176°; C7-C8-S12-C13 67° | 1.14
- 5: C1-C2-O3-C4 171°; C2-O3-C4-Br5 64°; C7-C8-O9-C10 -177°; C8-O9-C10-C11 -176°; C7-C8-S12-C13 -148° | 2.79